**Calculated reaction thermochemistry (isolated molecules, 298.15 K, from a machine-learned potential, ±0.03 eV)**

reaction: ΔH (eV)
CS(=O)(=O)C1CCCCC1Br + N → CS(=O)(=O)C1CCCCC1N + Br: 0.100
CS(=O)(=O)C1CCCCC1Br + ClCl → CS(=O)(=O)C1CCCC(Cl)C1Br + Cl: -1.297
CS(=O)(=O)C1CCCCC1Br → CS(=O)(=O)C1C=CCCC1 + Br: 0.673
CS(=O)(=O)C1CCCCC1Br + ClCl → O=S(=O)(CCl)C1CCCCC1Br + Cl: -0.999
O=C(O)C=CC(O)C1CC1 → O=C(O)C=CC=C1CC1 + O: 0.662
O=C(O)C=CC(O)C1CC1 + CN → CNC(=O)C=CC(O)C1CC1 + O: -0.242
O=C(O)C=CC(O)C1CC1 + CO → COC(=O)C=CC(O)C1CC1 + O: -0.214
O=C(O)C=CC(O)C1CC1 + C → CC=CC(O)C1CC1 + O=CO: 0.460